Computed positions (Å) and forces (kJ/mol/Å, ±0.9), a distorted molecule. Atoms in the order of the SMILES, hydrogens last

## COC[C@H]1COC(=O)[C@H]1CO

Energy above the relaxed shape: 29.8 kJ/mol

C1: at (-2.840, 0.168, -0.876); force (127.3, -33.1, 59.8)
O2: at (-1.435, 0.411, -0.932); force (1.6, 0.8, -3.3)
C3: at (-0.886, 0.660, 0.371); force (29.9, 82.4, -222.4)
C4: at (0.602, 0.907, 0.193); force (69.2, -113.5, 10.4)
C5: at (1.214, 1.313, 1.536); force (90.0, -9.3, -69.9)
O6: at (1.560, 0.084, 2.228); force (-37.7, 102.0, 75.0)
C7: at (1.707, -0.901, 1.365); force (7.1, -77.7, -229.1)
O8: at (1.989, -2.033, 1.638); force (2.6, 14.9, 50.1)
C9: at (1.435, -0.396, -0.090); force (27.5, 96.7, 123.5)
C10: at (0.849, -1.462, -0.939); force (-174.5, -90.3, -49.5)
O11: at (0.592, -1.043, -2.268); force (-69.4, 88.3, -7.7)
H12: at (-3.325, 1.039, -0.483); force (-51.4, 42.3, 29.3)
H13: at (-3.177, -0.034, -1.867); force (-18.4, -14.9, -58.2)
H14: at (-2.983, -0.698, -0.230); force (-44.5, -2.1, -0.1)
H15: at (-1.352, 1.576, 0.713); force (-19.1, 12.3, 61.1)
H16: at (-1.082, -0.181, 0.990); force (-21.8, -64.5, 87.8)
H17: at (0.825, 1.636, -0.587); force (-39.3, 11.9, 16.3)
H18: at (0.524, 1.878, 2.140); force (3.6, 11.0, 38.6)
H19: at (2.159, 1.862, 1.352); force (-54.6, -9.7, 32.8)
H20: at (2.396, -0.101, -0.548); force (-22.6, -0.9, 31.6)
H21: at (1.488, -2.326, -1.018); force (49.5, -4.8, 10.4)
H22: at (-0.092, -1.873, -0.497); force (49.4, 40.7, -6.6)
H23: at (-0.175, -0.416, -2.240); force (95.7, -82.8, 20.4)